# Reaction enthalpies from bond strengths (calculated, gas phase, 298.15 K, bond dissociation enthalpies in kJ/mol, machine-learned potential, ±2 kJ/mol)

O=CC(F)(F)c1cnnc(Cl)n1 + Cl -> O=CC(F)(F)c1nc(Cl)nnc1Cl + [H][H]: ΔH 79.8 kJ/mol
  broken: C-H in O=CC(F)(F)c1cnnc(Cl)n1 469.3, Cl-H in Cl 431.1
  formed: C-Cl in O=CC(F)(F)c1nc(Cl)nnc1Cl 385.2, H-H in [H][H] 435.4